## Heats of reaction, computed (gas phase, 298.15 K, ±0.04 eV)

reaction: reaction enthalpy (eV), ΔG (eV)
CN(C)c1nc2ccc(C#N)cc2[nH]1 + ClCl (chlorine) ⇌ CN(CCl)c1nc2ccc(C#N)cc2[nH]1 + Cl (hydrogen chloride): -1.379, -1.336
CN(C)c1nc2ccc(C#N)cc2[nH]1 + O[N+](=O)[O-] (nitric acid) ⇌ CN(C)c1nc2ccc(C#N)c([N+](=O)[O-])c2[nH]1 + O (water): -1.223, -1.149
CN(C)c1nc2ccc(C#N)cc2[nH]1 + O (water) ⇌ CN(C)c1nc2ccc(C(N)=O)cc2[nH]1: -0.748, -0.250
CN(C)c1nc2ccc(C#N)cc2[nH]1 + O[N+](=O)[O-] (nitric acid) ⇌ CN(C)c1nc2c([N+](=O)[O-])cc(C#N)cc2[nH]1 + O (water): -1.097, -1.044
CN(C)c1nc2ccc(C(=O)O)cc2[nH]1 + ClCl (chlorine) ⇌ CN(C)c1nc2cc(Cl)c(C(=O)O)cc2[nH]1 + Cl (hydrogen chloride): -0.996, -0.972
CN(C)c1nc2ccc(C(=O)O)cc2[nH]1 + O[N+](=O)[O-] (nitric acid) ⇌ CN(C)c1nc2cc([N+](=O)[O-])c(C(=O)O)cc2[nH]1 + O (water): -1.012, -0.946
CN(C)c1nc2ccc(C(=O)O)cc2[nH]1 + ClCl (chlorine) ⇌ CN(CCl)c1nc2ccc(C(=O)O)cc2[nH]1 + Cl (hydrogen chloride): -1.386, -1.341
CN(C)c1nc2ccc(C(=O)O)cc2[nH]1 + CN (methylamine) ⇌ CNC(=O)c1ccc2nc(N(C)C)[nH]c2c1 + O (water): -0.225, -0.191
CN(C)c1nc2ccc(C(F)(F)F)cc2[nH]1 + C (methane) ⇌ Cc1ccc2nc(N(C)C)[nH]c2c1 + FC(F)F (fluoroform): 0.322, 0.214
CN(C)c1nc2ccc(C(F)(F)F)cc2[nH]1 + ClCl (chlorine) ⇌ CN(C)c1nc2cc(Cl)c(C(F)(F)F)cc2[nH]1 + Cl (hydrogen chloride): -1.121, -1.091
CN(C)c1nc2ccc(C(F)(F)F)cc2[nH]1 + ClCl (chlorine) ⇌ CN(C)c1nc2c(Cl)cc(C(F)(F)F)cc2[nH]1 + Cl (hydrogen chloride): -1.216, -1.194
CN(C)c1nc2ccc(C(F)(F)F)cc2[nH]1 + ClCl (chlorine) ⇌ CN(CCl)c1nc2ccc(C(F)(F)F)cc2[nH]1 + Cl (hydrogen chloride): -1.388, -1.344
CN(C)c1nc2ccc(C3CC3)cc2[nH]1 + ClCl (chlorine) ⇌ CN(CCl)c1nc2ccc(C3CC3)cc2[nH]1 + Cl (hydrogen chloride): -1.396, -1.366
CN(C)c1nc2ccc(C3CC3)cc2[nH]1 + O[N+](=O)[O-] (nitric acid) ⇌ CN(C)c1nc2cc([N+](=O)[O-])c(C3CC3)cc2[nH]1 + O (water): -1.278, -1.217
CN(C)c1nc2ccc(C3CC3)cc2[nH]1 + [H][H] (hydrogen) ⇌ CCCc1ccc2nc(N(C)C)[nH]c2c1: -1.556, -1.235
CN(C)c1nc2ccc(C3CC3)cc2[nH]1 + [H][H] (hydrogen) ⇌ CC(C)c1ccc2nc(N(C)C)[nH]c2c1: -1.594, -1.255
CN(C)c1nc2ccc(C=O)cc2[nH]1 + ClCl (chlorine) ⇌ CN(C)c1nc2cc(Cl)c(C=O)cc2[nH]1 + Cl (hydrogen chloride): -1.177, -1.159
CN(C)c1nc2ccc(C=O)cc2[nH]1 + O[N+](=O)[O-] (nitric acid) ⇌ CN(C)c1nc2c([N+](=O)[O-])cc(C=O)cc2[nH]1 + O (water): -1.156, -1.102
CN(C)c1nc2ccc(C=O)cc2[nH]1 + ClCl (chlorine) ⇌ CN(C)c1nc2c(Cl)cc(C=O)cc2[nH]1 + Cl (hydrogen chloride): -1.225, -1.207
CN(C)c1nc2ccc(C=O)cc2[nH]1 + C (methane) ⇌ C=O (formaldehyde) + Cc1ccc2nc(N(C)C)[nH]c2c1: 0.682, 0.595
CN(C)c1nc2ccc(CO)cc2[nH]1 ⇌ CN(C)c1nc2ccc(C=O)cc2[nH]1 + [H][H] (hydrogen): 0.497, 0.140
CN(C)c1nc2ccc(CO)cc2[nH]1 + C (methane) ⇌ CO (methanol) + Cc1ccc2nc(N(C)C)[nH]c2c1: 0.240, 0.138
CN(C)c1nc2ccc(CO)cc2[nH]1 + O[N+](=O)[O-] (nitric acid) ⇌ CN(C)c1nc2cc([N+](=O)[O-])c(CO)cc2[nH]1 + O (water): -1.358, -1.254
CN(C)c1nc2ccc(CO)cc2[nH]1 + ClCl (chlorine) ⇌ CN(C)c1nc2ccc(CO)c(Cl)c2[nH]1 + Cl (hydrogen chloride): -1.287, -1.255